Conformers, calculated (isolated molecules, atoms numbered as in the SMILES, hydrogens last, from a machine-learned potential, ±0.4 kJ/mol)

CN/C(=C(\C=C/c1[nH]nnc1Br)n1ncnn1)P(C)C:

| conformer | shape | ΔE (kJ/mol) |
| --- | --- | --- |
| 1 | C1-N2-C3-C4 -18°; C3-C4-C5-C6 -56°; C5-C6-C7-N8 -43°; C3-C4-N13-N14 101°; N2-C3-P18-C19 36°; hydrogen bond N8-H···N14 2.18 Å | 0.0 |
| 2 | C1-N2-C3-C4 21°; C3-C4-C5-C6 57°; C5-C6-C7-N8 48°; C3-C4-N13-N14 -114°; N2-C3-P18-C19 -135°; hydrogen bond N8-H···N14 2.24 Å | 7.8 |
| 3 | C1-N2-C3-C4 34°; C3-C4-C5-C6 52°; C5-C6-C7-N8 -19°; C3-C4-N13-N14 53°; N2-C3-P18-C19 -139° | 10.9 |
| 4 | C1-N2-C3-C4 135°; C3-C4-C5-C6 66°; C5-C6-C7-N8 37°; C3-C4-N13-N14 -101°; N2-C3-P18-C19 -29°; hydrogen bond N8-H···N14 2.09 Å | 11.5 |
| 5 | C1-N2-C3-C4 21°; C3-C4-C5-C6 56°; C5-C6-C7-N8 36°; C3-C4-N13-N14 113°; N2-C3-P18-C19 131°; hydrogen bond N8-H···N17 2.25 Å | 13.6 |

CN/C(=C(\C=C\c1[nH]nnc1Br)n1ncnn1)P(C)C:

| conformer | shape | ΔE (kJ/mol) |
| --- | --- | --- |
| 1 | C1-N2-C3-C4 30°; C3-C4-C5-C6 24°; C5-C6-C7-N8 -7°; C3-C4-N13-N14 58°; N2-C3-P18-C19 93° | 0.0 |
| 2 | C1-N2-C3-C4 60°; C3-C4-C5-C6 -166°; C5-C6-C7-N8 10°; C3-C4-N13-N14 70°; N2-C3-P18-C19 91° | 0.3 |
| 3 | C1-N2-C3-C4 -33°; C3-C4-C5-C6 -27°; C5-C6-C7-N8 170°; C3-C4-N13-N14 128°; N2-C3-P18-C19 162° | 1.6 |
| 4 | C1-N2-C3-C4 33°; C3-C4-C5-C6 27°; C5-C6-C7-N8 -171°; C3-C4-N13-N14 61°; N2-C3-P18-C19 92° | 5.4 |
| 5 | C1-N2-C3-C4 133°; C3-C4-C5-C6 36°; C5-C6-C7-N8 0°; C3-C4-N13-N14 50°; N2-C3-P18-C19 -28° | 15.9 |